A relaxed molecule: calculated positions (Å); atoms in the order of the SMILES, hydrogens last

CN(C)[C@@H]1C(=O)N[C@@H]1[S@@](C)=O:

| atom | x (Å) | y (Å) | z (Å) |
| --- | --- | --- | --- |
| C1 | 0.835 | -2.053 | -0.930 |
| N2 | 0.739 | -0.622 | -0.654 |
| C3 | 1.977 | 0.044 | -1.035 |
| C4 | 0.480 | -0.408 | 0.744 |
| C5 | -0.841 | -0.946 | 1.350 |
| O6 | -1.420 | -1.997 | 1.372 |
| N7 | -1.113 | 0.283 | 1.894 |
| C8 | -0.044 | 0.979 | 1.212 |
| S9 | -0.622 | 2.213 | -0.009 |
| C10 | -1.852 | 1.235 | -0.866 |
| O11 | -1.372 | 3.182 | 0.834 |
| H12 | 1.672 | -2.516 | -0.387 |
| H13 | -0.085 | -2.551 | -0.636 |
| H14 | 0.996 | -2.194 | -1.996 |
| H15 | 1.902 | 1.113 | -0.845 |
| H16 | 2.150 | -0.104 | -2.100 |
| H17 | 2.841 | -0.354 | -0.482 |
| H18 | 1.324 | -0.722 | 1.380 |
| H19 | -1.910 | 0.646 | 2.391 |
| H20 | 0.610 | 1.562 | 1.861 |
| H21 | -2.315 | 1.915 | -1.577 |
| H22 | -2.593 | 0.888 | -0.149 |
| H23 | -1.359 | 0.409 | -1.373 |